Enthalpies of isomers of C9H11NO3 (computed, gas phase, 298.15 K, from a machine-learned potential, ±0.01 eV)

isomer,ΔH relative to the lowest isomer listed (eV)
COC(=O)[C@H]1CC[C@@H](CC#N)C1=O,0.015
COC(=O)[C@H]1CC[C@H](CC#N)C1=O,0.000